Heats of reaction, calculated (isolated molecules, 298.15 K, ±2 to 5 kJ/mol)

reaction,ΔH (kJ/mol)
CSc1cn[nH]c1NN + ClCl -> NNc1[nH]ncc1SCCl + Cl,-122
CSc1cn[nH]c1NN + ClCl -> CSc1c(Cl)n[nH]c1NN + Cl,-119
CSc1cn[nH]c1NN + OO -> CS(=O)c1cn[nH]c1NN + O,-223
CSc1cn[nH]c1NN + O[N+](=O)[O-] -> CSc1c([N+](=O)[O-])n[nH]c1NN + O,-110
CSc1cn[nH]n1 + ClCl -> ClCSc1cn[nH]n1 + Cl,-108
CSc1cn[nH]n1 + O[N+](=O)[O-] -> CSc1n[nH]nc1[N+](=O)[O-] + O,-100
CSc1cn[nH]n1 + OO -> CS(=O)c1cn[nH]n1 + O,-199
CSc1cn[nH]n1 + ClCl -> CSc1n[nH]nc1Cl + Cl,-109
CSc1cnc(Br)c(Oc2[nH]ccc2B(O)O)c1C(F)(F)F + OO -> CS(=O)c1cnc(Br)c(Oc2[nH]ccc2B(O)O)c1C(F)(F)F + O,-209
CSc1cnc(Br)c(Oc2[nH]ccc2B(O)O)c1C(F)(F)F + ClCl -> CSc1cnc(Br)c(Oc2[nH]cc(Cl)c2B(O)O)c1C(F)(F)F + Cl,-122
CSc1cnc(Br)c(Oc2[nH]ccc2B(O)O)c1C(F)(F)F + ClCl -> OB(O)c1cc[nH]c1Oc1c(Br)ncc(SCCl)c1C(F)(F)F + Cl,-98
CSc1cnc(Br)c(Oc2[nH]ccc2B(O)O)c1C(F)(F)F + C -> CSc1cnc(Br)c(Oc2[nH]ccc2B(O)O)c1C + FC(F)F,-28
CSc1cnc(Br)c(Oc2[nH]ccc2B(O)O)c1C(F)(F)F + O[N+](=O)[O-] -> CSc1cnc(Br)c(Oc2[nH]cc([N+](=O)[O-])c2B(O)O)c1C(F)(F)F + O,-125
CSc1cnc(Br)c(Oc2[nH]ccc2B(O)O)c1C(F)(F)F + O[N+](=O)[O-] -> CSc1cnc(Br)c(Oc2[nH]c([N+](=O)[O-])cc2B(O)O)c1C(F)(F)F + O,-120
CSc1cnc(Br)c(Oc2[nH]ccc2B(O)O)c1C(F)(F)F + ClCl -> CSc1c(Cl)nc(Br)c(Oc2[nH]ccc2B(O)O)c1C(F)(F)F + Cl,-116
CSc1cnc(Br)c(Oc2[nH]ccc2B(O)O)c1C(F)(F)F + Cl -> CSc1cnc(Cl)c(Oc2[nH]ccc2B(O)O)c1C(F)(F)F + Br,6
CSc1cnc(C(C)(C)C)c(C(N)=O)n1 + O -> CSc1cnc(C(C)(C)C)c(C(=O)O)n1 + N,14
CSc1cnc(C(C)(C)C)c(C(N)=O)n1 + ClCl -> CSc1cnc(C(C)(C)CCl)c(C(N)=O)n1 + Cl,-125
CSc1cnc(C(C)(C)C)c(C(N)=O)n1 + O[N+](=O)[O-] -> CSc1nc(C(N)=O)c(C(C)(C)C)nc1[N+](=O)[O-] + O,-108
CSc1cnc(C(C)(C)C)c(C(N)=O)n1 + C -> CC(C)C + CSc1cnc(C)c(C(N)=O)n1,-8
CSc1cnc(C(C)(C)C)c(C(N)=O)n1 + ClCl -> CC(C)(C)c1ncc(SCCl)nc1C(N)=O + Cl,-113
CSc1cnc(C(C)(C)C)c(C(N)=O)n1 + C -> CC + CSc1cnc(C(C)C)c(C(N)=O)n1,-2
CSc1cnc(C(C)(C)C)c(C(N)=O)n1 + ClCl -> CSc1nc(C(N)=O)c(C(C)(C)C)nc1Cl + Cl,-129
CSc1cnc(C(C)(C)C)c(C(N)=O)n1 + OO -> CS(=O)c1cnc(C(C)(C)C)c(C(N)=O)n1 + O,-199
CSc1cnc(C(C)S(=O)(=O)c2cc[nH]n2)cc1S(N)(=O)=O + O[N+](=O)[O-] -> CSc1cnc(C(C)S(=O)(=O)c2cc[nH]n2)c([N+](=O)[O-])c1S(N)(=O)=O + O,-52
CSc1cnc(C(C)S(=O)(=O)c2cc[nH]n2)cc1S(N)(=O)=O + O[N+](=O)[O-] -> CSc1cnc(C(C)S(=O)(=O)c2cc([N+](=O)[O-])[nH]n2)cc1S(N)(=O)=O + O,-89
CSc1cnc(C(C)S(=O)(=O)c2cc[nH]n2)cc1S(N)(=O)=O + OO -> CC(c1cc(S(N)(=O)=O)c(S(C)=O)cn1)S(=O)(=O)c1cc[nH]n1 + O,-192
CSc1cnc(C(C)S(=O)(=O)c2cc[nH]n2)cc1S(N)(=O)=O + ClCl -> CC(c1cc(S(N)(=O)=O)c(SCCl)cn1)S(=O)(=O)c1cc[nH]n1 + Cl,-110
CSc1cnc(C(C)S(=O)(=O)c2cc[nH]n2)cc1S(N)(=O)=O + ClCl -> CSc1cnc(C(C)(Cl)S(=O)(=O)c2cc[nH]n2)cc1S(N)(=O)=O + Cl,-103
CSc1cnc(C(C)S(=O)(=O)c2cc[nH]n2)cc1S(N)(=O)=O + ClCl -> CSc1cnc(C(C)S(=O)(=O)c2cc[nH]n2)c(Cl)c1S(N)(=O)=O + Cl,-71
CSc1cnc(C(C)S(=O)(=O)c2cc[nH]n2)cc1S(N)(=O)=O + ClCl -> CSc1cnc(C(C)S(=O)(=O)c2n[nH]cc2Cl)cc1S(N)(=O)=O + Cl,-87
CSc1cnc(NC(=O)c2nnncc2CN)[nH]1 + O -> CSc1cnc(N)[nH]1 + NCc1cnnnc1C(=O)O,49
CSc1cnc(NC(=O)c2nnncc2CN)[nH]1 + ClCl -> CSc1cnc(NC(=O)c2nnnc(Cl)c2CN)[nH]1 + Cl,-117
CSc1cnc(NC(=O)c2nnncc2CN)[nH]1 + C -> CN + CSc1cnc(NC(=O)c2nnncc2C)[nH]1,17
CSc1cnc(NC(=O)c2nnncc2CN)[nH]1 + O[N+](=O)[O-] -> CSc1[nH]c(NC(=O)c2nnncc2CN)nc1[N+](=O)[O-] + O,-111
CSc1cnc(NC(=O)c2nnncc2CN)[nH]1 + ClCl -> NCc1cnnnc1C(=O)Nc1ncc(SCCl)[nH]1 + Cl,-115
CSc1cnc(NC(=O)c2nnncc2CN)[nH]1 + C -> CSc1cnc(NC=O)[nH]1 + Cc1nnncc1CN,35
CSc1cnc(NC(=O)c2nnncc2CN)[nH]1 + O[N+](=O)[O-] -> CSc1cnc(NC(=O)c2nnnc([N+](=O)[O-])c2CN)[nH]1 + O,-90
CSc1cnc(NC(=O)c2nnncc2CN)[nH]1 + ClCl -> CSc1cnc(NC(=O)c2nnncc2C(N)Cl)[nH]1 + Cl,-127